Acidities, calculated (isolated molecules, 298.15 K, ±0.5 kcal/mol):

COC(O)C(=O)OCC(C)C

ion formed: atom; deprotonation enthalpy (kcal/mol)
- COC([O-])C(=O)OCC(C)C: O; 357.3
- CO[C-](O)C(=O)OCC(C)C: C; 375.5

COC(O)C(=O)OCC(F)(F)F

- COC([O-])C(=O)OCC(F)(F)F: O; 353.0
- CO[C-](O)C(=O)OCC(F)(F)F: C; 365.2

COC(O)C(=O)OCC(N)=O

- COC(O)C(=O)OCC([NH-])=O: N; 350.7
- CO[C-](O)C(=O)OCC(N)=O: C; 361.3
- COC(O)C(=O)O[CH-]C(N)=O: C; 363.9